## Electron affinities of radicals (calculated, gas phase, 298.15 K, ±0.4 kcal/mol)

radical	anion	electron affinity (kcal/mol)
[C]#CC=CBr	[C-]#CC=CBr	77.8